Bond strengths, calculated (gas phase, 298.15 K, ±0.6 kcal/mol)

CC#CCOP(C)(=O)OC

bond  radicals formed             bond dissociation enthalpy (kcal/mol)
C-O   [CH2]C#CC + COP(C)([O])=O   78.2
C-H   CC#C[CH]OP(C)(=O)OC + [H]   87.4
C-O   CC#CCOP(C)([O])=O + [CH3]   91.1
C-H   [CH2]C#CCOP(C)(=O)OC + [H]  91.3
C-P   CC#CCO[P](=O)OC + [CH3]     94.6
C-H   [CH2]OP(C)(=O)OCC#CC + [H]  99.8
C-H   [CH2]P(=O)(OC)OCC#CC + [H]  103.9
O-P   CC#CCO[P](C)=O + C[O]       110.7
O-P   CC#CC[O] + CO[P](C)=O       110.9
C-C   [C]#CC + [CH2]OP(C)(=O)OC   121.5
C-C   [CH3] + [C]#CCOP(C)(=O)OC   126.5

O=C(NC([N+](=O)[O-])[N+](=O)[O-])c1ccccc1

bond  radicals formed                                    bond dissociation enthalpy (kcal/mol)
C-N   O=C(N[CH][N+](=O)[O-])c1ccccc1 + O=[N+][O-]        38.5
C-H   O=C(N[C]([N+](=O)[O-])[N+](=O)[O-])c1ccccc1 + [H]  97.4
C-N   O=[C]c1ccccc1 + [NH]C([N+](=O)[O-])[N+](=O)[O-]    98.4
C-N   [NH]C(=O)c1ccccc1 + O=[N+]([O-])[CH][N+](=O)[O-]   99.6
C-C   O=[C]NC([N+](=O)[O-])[N+](=O)[O-] + [c]1ccccc1     105.6
N-H   O=C([N]C([N+](=O)[O-])[N+](=O)[O-])c1ccccc1 + [H]  111.3
C-H   O=C(NC([N+](=O)[O-])[N+](=O)[O-])c1[c]cccc1 + [H]  111.3
C-H   O=C(NC([N+](=O)[O-])[N+](=O)[O-])c1cc[c]cc1 + [H]  113.2
C-H   O=C(NC([N+](=O)[O-])[N+](=O)[O-])c1c[c]ccc1 + [H]  113.4